Computed geometry (gas phase, Å, at the energy minimum):

46
C14H25FN2O4
H -4.322 0.504 0.928
C 0.892 -2.707 0.444
H 3.256 0.791 0.867
H 1.473 -3.372 -2.189
N 2.773 -1.840 -1.489
O -1.323 2.236 -1.125
H -3.402 0.714 -1.378
C -2.751 0.449 -0.545
H 2.840 -3.646 0.516
H 2.193 0.098 -1.100
H -2.809 4.486 -0.489
F 0.646 -0.937 -1.836
H 1.561 -4.674 -0.120
H 4.112 -0.170 2.063
O 0.130 -0.522 0.701
C -0.892 3.582 -0.960
H -2.422 4.431 -2.212
C 1.367 -1.259 0.397
C 0.156 0.807 0.769
H -4.012 -1.106 0.283
H -0.093 3.712 -1.687
C 3.547 -0.219 1.135
N 2.357 -1.020 1.388
C 1.947 -3.655 -0.112
C -2.602 -0.466 1.759
H 3.141 -1.547 -2.382
H -1.615 5.595 -1.152
H -2.832 2.416 0.283
H 0.636 -2.943 1.478
H -0.912 2.350 1.661
C -1.183 1.411 1.182
H 3.153 -3.838 -1.892
H 4.189 -0.634 0.354
H -3.153 -0.778 2.644
C -2.065 1.707 -0.053
H -1.993 -0.241 -0.922
O -1.892 0.699 2.175
C 1.806 -0.913 -1.034
H -1.898 -1.254 1.488
H -0.453 3.726 0.029
H 2.570 -1.861 1.897
C 2.328 -3.233 -1.519
C -2.005 4.579 -1.217
H -0.021 -2.780 -0.147
O 1.111 1.501 0.520
C -3.534 -0.178 0.600
SMILES: CCO[C@H]1CCCO[C@H]1C(=O)O[C@@]1(NC)CCCN[C@H]1F

46
C14H25FN2O4
H -2.389 -0.104 3.628
C -1.293 0.073 5.481
C 0.456 0.356 1.487
H 1.992 2.984 0.471
C -1.355 -0.015 3.976
H 0.800 -0.285 2.300
H -2.248 0.257 -2.838
N -1.321 0.099 -2.478
C 0.718 -0.049 -3.892
O -0.893 -1.413 0.631
H 2.224 -2.575 -0.102
H -0.145 -3.070 -0.705
O 0.667 -0.518 -0.734
H -1.747 -0.810 5.929
H 1.512 0.562 -4.321
C 1.880 -3.190 -0.939
C 0.364 -1.501 -1.819
C 1.325 -1.087 -2.937
H -1.826 0.955 5.831
C -0.282 0.857 -3.187
O 1.565 1.146 1.154
N 0.545 -2.842 -1.407
H -0.260 0.141 5.816
H -0.153 3.622 -0.295
O -0.781 1.166 3.443
C -1.083 -1.271 -2.267
H -0.714 1.968 -0.478
H -1.603 3.102 1.659
H -0.762 1.515 -3.909
C -0.745 1.175 2.033
C -0.006 -0.618 0.407
C 1.343 2.161 0.173
H 0.062 3.133 2.237
F -1.236 -2.033 -3.450
H 1.592 -1.983 -3.492
H -1.667 0.728 1.645
H -1.802 -1.683 -1.566
C -0.633 2.617 1.573
H 1.667 1.796 -0.803
H -0.817 -0.899 3.617
H 1.871 -4.231 -0.625
H 0.216 -0.562 -4.710
H 0.246 1.490 -2.471
C -0.105 2.627 0.147
H 2.598 -3.094 -1.750
H 2.226 -0.697 -2.466
SMILES: CCO[C@H]1CCCO[C@@H]1C(=O)O[C@]1(NC)CCCN[C@H]1F

42
C14H20N6O2
O -2.036 -0.880 2.294
H -1.241 5.319 -0.114
H 2.635 -5.085 -0.826
C -0.918 3.290 -0.800
H -0.526 5.193 -1.729
C -0.463 -3.100 1.566
C 2.550 -5.000 0.262
H -1.863 2.806 -2.671
H -1.378 -3.282 2.109
H 3.330 -1.348 -0.594
N -3.040 3.363 0.561
H 4.425 -5.450 0.583
C 1.920 -2.569 0.185
C -1.259 4.759 -1.046
C -1.178 -0.745 1.431
C 1.621 -3.877 0.602
H -0.130 0.814 -2.847
C -0.180 -1.810 1.128
N 3.088 -2.323 -0.534
C -1.945 1.460 0.773
H -1.575 0.641 -2.148
H 3.865 -2.888 -0.226
C 0.441 -4.118 1.296
N -3.046 1.480 1.547
C 1.010 -1.547 0.450
N -0.692 1.131 -2.070
H 0.226 -5.126 1.624
H 0.492 3.702 0.790
H -0.529 0.392 -0.182
H 1.263 -0.539 0.144
H -2.252 4.869 -1.475
N -3.705 2.642 1.417
O 3.839 -4.730 0.824
C -0.921 2.584 -2.165
C 0.478 3.203 -0.178
H 2.151 -5.936 0.656
H 0.798 2.172 -0.033
C -1.936 2.685 0.133
H -0.120 3.022 -2.764
H 1.206 3.693 -0.827
H -3.328 0.750 2.182
N -1.076 0.385 0.674
SMILES: CC(C)(CN)c1nn[nH]c1NC(=O)c1ccc(CO)c(N)c1